## Calculated conformers of CC(=O)N[C@@H]1C[C@@H](/C=N/O)[C@H](C)c2nonc21 (isolated molecules, atoms numbered as in the SMILES, hydrogens last, ±0.1 kcal/mol)

| conformer | shape | ΔE (kcal/mol) |
| --- | --- | --- |
| 1 | C1-C2-N4-C5 -175°; C2-N4-C5-C6 -77°; C6-C7-C8-N9 121°; C8-N9-O10-H27 179° | 0.00 |
| 2 | C1-C2-N4-C5 -175°; C2-N4-C5-C6 -77°; C6-C7-C8-N9 -119°; C8-N9-O10-H27 -179° | 0.56 |
| 3 | C1-C2-N4-C5 -174°; C2-N4-C5-C6 -76°; C6-C7-C8-N9 110°; C8-N9-O10-H27 -180° | 0.63 |
| 4 | C1-C2-N4-C5 -171°; C2-N4-C5-C6 -79°; C6-C7-C8-N9 14°; C8-N9-O10-H27 179° | 1.54 |